Enthalpies of homolysis, computed (isolated molecules, 298.15 K, ±0.5 kcal/mol)

C=Cc1ccc([SiH3])[nH]1:

bond: radicals formed; enthalpy of homolysis (kcal/mol)
C-C: vinyl radical, [CH]=C + [SiH3]c1cc[c][nH]1; 124.7
C-H: C=Cc1[c]cc([SiH3])[nH]1 + hydrogen atom, [H]; 119.3
C-H: C=Cc1c[c]c([SiH3])[nH]1 + hydrogen atom, [H]; 118.7
C-H: [CH]=Cc1ccc([SiH3])[nH]1 + hydrogen atom, [H]; 110.8
C-Si: C=Cc1cc[c][nH]1 + [SiH3]; 107.1
C-H: C=[C]c1ccc([SiH3])[nH]1 + hydrogen atom, [H]; 103.8
N-H: C=CC1=CC=C([SiH3])[N]1 + hydrogen atom, [H]; 91.1
Si-H: C=Cc1ccc([SiH2])[nH]1 + hydrogen atom, [H]; 89.2

CSCC(=O)N(C)CC(=O)O:

O-H: CSCC(=O)N(C)CC([O])=O + hydrogen atom, [H]; 110.7
C-O: CSCC(=O)N(C)C[C]=O + hydroxyl radical, [OH]; 109.4
C-H: [CH2]SCC(=O)N(C)CC(=O)O + hydrogen atom, [H]; 95.0
C-H: [CH2]N(CC(=O)O)C(=O)CSC + hydrogen atom, [H]; 94.0
C-N: CSC[C]=O + C[N]CC(=O)O; 91.7
C-N: CSCC(=O)[N]CC(=O)O + methyl radical, [CH3]; 91.0
C-H: CSCC(=O)N(C)[CH]C(=O)O + hydrogen atom, [H]; 90.1
C-H: CS[CH]C(=O)N(C)CC(=O)O + hydrogen atom, [H]; 87.0
C-N: C[N]C(=O)CSC + [CH2]C(=O)O; 85.7
C-C: [CH2]N(C)C(=O)CSC + O=[C]O; 85.6
C-C: [CH2]SC + CN([C]=O)CC(=O)O; 79.9
C-S: methyl radical, [CH3] + CN(CC(=O)O)C(=O)C[S]; 76.0
C-S: C[S] + [CH2]C(=O)N(C)CC(=O)O; 70.3

CC(=O)OC1CC(C(C)=O)C(=O)O1:

C-H: CC(=O)O[C]1CC(C(C)=O)C(=O)O1 + hydrogen atom, [H]; 101.0
C-H: CC(=O)OC1[CH]C(C(C)=O)C(=O)O1 + hydrogen atom, [H]; 100.9
C-H: [CH2]C(=O)OC1CC(C(C)=O)C(=O)O1 + hydrogen atom, [H]; 99.0
C-O: acetyl radical, C[C]=O + CC(=O)C1CC([O])OC1=O; 97.3
C-H: [CH2]C(=O)C1CC(OC(C)=O)OC1=O + hydrogen atom, [H]; 96.1
C-C: methyl radical, [CH3] + CC(=O)C1CC(O[C]=O)OC1=O; 96.0
C-O: CC([O])=O + CC(=O)C1C[CH]OC1=O; 91.7
C-H: CC(=O)OC1C[C](C(C)=O)C(=O)O1 + hydrogen atom, [H]; 89.9
C-C: CC(=O)OC1CC([C]=O)C(=O)O1 + methyl radical, [CH3]; 88.5
C-C: CC(=O)OC1C[CH]C(=O)O1 + acetyl radical, C[C]=O; 78.8